## Deprotonation enthalpies, computed (isolated molecules, 298.15 K, ±2 kJ/mol)

### COCNC(=O)C(N)C=O

ion formed	atom	deprotonation enthalpy (kJ/mol)
COCNC(=O)[C-](N)C=O	C	1420.4
COC[N-]C(=O)C(N)C=O	N	1468.5

### COCNC(=O)C(N)F

ion formed	atom	deprotonation enthalpy (kJ/mol)
COC[N-]C(=O)C(N)F	N	1456.9
COCNC(=O)[C-](N)F	C	1562.0